# Isomers, computed (gas phase, 298.15 K)

## C6H15N3O2S (±0.2 kcal/mol)

isomer: ΔH relative to the lowest isomer listed (kcal/mol)
N[C@@H]1CCCC[C@]1(N)S(N)(=O)=O: 2.4
N[C@@H]1CCCC[C@@]1(N)S(N)(=O)=O: 0.0

## C10H15N (±0.5 kcal/mol)

C=CCc1ccc(C(C)C)[nH]1: 21.6
CCc1ccccc1N(C)C: 17.8
C=Cc1ccc(C(C)(C)C)[nH]1: 16.2
CCc1ccc(N(C)C)cc1: 16.2
CCc1cccc(N(C)C)c1: 15.7
C=C(C)c1ccc(C(C)C)[nH]1: 15.4
CC(C)c1ccccc1CN: 7.4
CC(C)c1ccc(CN)cc1: 6.4
CC(C)c1cccc(CN)c1: 6.3
CC(C)(C)c1ccccc1N: 4.1
CC(C)(C)c1ccc(N)cc1: 0.4
CC(C)(C)c1cccc(N)c1: 0.0

## C11H20O3S (±0.7 kcal/mol)

CO[C@@H](O)C[C@H]1CC[C@@H]2CCC[C@@H]2OS1: 25.2
CO[C@@]12CC[C@@H](CCO)C[C@@H]1OCSC2: 21.2
CCC[C@@]1(OC)CC[C@@H](C(=O)O)CSC1: 0.0

## C11H18N2 (±0.6 kcal/mol)

CC(C)c1ccc(C(C)(C)C)nn1: 18.1
CN(C)c1ccncc1C(C)(C)C: 17.6
CN(C)c1cnccc1C(C)(C)C: 17.4
CN(C)C[C@@H](N)Cc1ccccc1: 14.6
CN(C)[C@@H](N)CCc1ccccc1: 13.6
CN(C)c1ncccc1C(C)(C)C: 13.4
c1cc(NCC2CCCCC2)c[nH]1: 12.1
CN(C)c1ccc(C(C)(C)C)cn1: 6.8
CC(C)CNc1cccc(CN)c1: 5.4
CC(C)C[C@@H](CN)c1ccncc1: 4.9
CN(C)c1cccc(C(C)(C)C)n1: 4.3
CC(C)c1cnc(C(C)(C)C)cn1: 0.0

## C8H17BO4 (±0.6 kcal/mol)

COC(CB(O)O)(OC)C1CCC1: 49.8
CC(C)(C)CC(=O)C[C@@H](O)B(O)O: 15.4
CC(C)C[C@@H](C)OC(=O)CB(O)O: 0.0

## C20H24N2O2 (±0.3 kcal/mol)

CC(C)(c1cccc(OC(=O)[C@@H]2CCC[C@H]3C[C@@H]32)c1)c1cnc[nH]1: 28.0
CC(C)(c1cccc(OC(=O)[C@@H]2CCC[C@H]3C[C@H]32)c1)c1cnc[nH]1: 0.7
CC(C)(c1cccc(OC(=O)[C@@H]2CCC[C@@H]3C[C@@H]32)c1)c1cnc[nH]1: 0.0

## C6H8BNO5 (±0.6 kcal/mol)

O=C1NC(=O)[C@@H](B(O)O)[C@@H]1[C@@H]1CO1: 29.3
O=C(O)[C@@H](NB(O)O)c1ccco1: 14.0
CC(=O)[C@@H]1C(=O)NC(=O)[C@H]1B(O)O: 0.0

## C19H25NO3 (±0.3 kcal/mol)

C#Cc1cccc(O[C@]2(C(C)=O)[C@@H](NC)CCC[C@H]2OCC)c1: 3.1
C#Cc1cccc(O[C@@]2(C(C)=O)[C@@H](NC)CCC[C@H]2OCC)c1: 1.9
C#Cc1cccc(O[C@@]2(C(C)=O)[C@H](NC)CCC[C@H]2OCC)c1: 0.0